Torsional profiles of C=C(C)[C@@](C)(N)C#N, calculated (gas phase, the rest relaxed at each angle, atoms numbered as in the SMILES, hydrogens last, from a machine-learned potential, ±0.1 kcal/mol)

C1-C2-C4-C5 angle (degrees): energy (kcal/mol)
- -150: 2.9
- -120: 0.5
- -90: 0.5
- -60: 2.7
- -30: 2.9
- 0: 1.5
- 30: 2.4
- 60: 3.2
- 90: 0.9
- 120: 0.0
- 150: 0.9
- 180: 3.9